A distorted molecule, calculated positions (bohr), relaxed positions (bohr), forces (hartree/bohr, ±0.00018) and work on the way back, half of force times distance (hartree). Atoms in the order of the SMILES, hydrogens last

O=C1NC(=O)[C@@H](CO)[C@H]1Cl

atom  x (bohr)  y (bohr)  z (bohr)  x0 (bohr)  y0 (bohr)  z0 (bohr)  Fx (hartree/bohr)  Fy (hartree/bohr)  Fz (hartree/bohr)  work (hartree)
O1    -3.434    -3.481    -2.630    -3.423     -3.311     -2.454     0.0468             0.0262             0.0233             0.0045
C2    -1.634    -2.187    -1.947    -1.629     -2.008     -1.990     -0.0358            0.0421             -0.0626            0.0050
N3    -0.937    0.300     -3.224    -0.873     0.118      -3.301     -0.0025            -0.0628            0.0191             0.0049
C4    1.195     1.507     -2.155    1.017      1.495      -2.131     -0.0754            0.0027             -0.0074            0.0066
O5    1.911     3.515     -2.919    1.925      3.421      -2.919     0.0249             -0.0029            0.0049             0.0003
C6    1.463     0.209     0.438     1.646      0.179      0.351      0.0921             -0.0746            -0.1106            0.0144
C7    0.536     1.602     2.328     0.604      1.801      2.507      -0.0396            0.1487             0.1598             0.0278
O8    -2.194    2.143     2.460     -2.034     2.140      2.292      0.0520             0.0339             -0.0368            0.0072
C9    0.344     -2.426    0.014     0.372      -2.402     0.058      -0.0534            0.0323             0.0543             0.0008
Cl10  -0.962    -3.819    2.897     -0.930     -3.739     2.834      0.0074             0.0046             -0.0147            0.0008
H11   -1.821    0.701     -4.883    -1.799     0.754      -4.838     0.0080             0.0045             0.0058             0.0003
H12   3.585     0.089     0.702     3.688      0.030      0.551      -0.0215            -0.0040            0.0028             -0.0012
H13   1.063     0.907     4.336     1.115      0.954      4.314      -0.0045            0.0043             -0.0352            0.0004
H14   1.475     3.715     2.316     1.465      3.662      2.377      -0.0214            -0.0526            -0.0036            0.0014
H15   -2.814    0.692     3.140     -2.851     0.691      3.021      -0.0315            -0.0502            0.0250             -0.0009
H16   1.678     -3.612    -0.573    1.705      -3.789     -0.669     0.0543             -0.0522            -0.0241            0.0065

Sum of the work: 0.0788 hartree. Energy above the relaxed shape: 0.0760 hartree